Calculated effects of one substituent (gas phase, 298.15 K, from a machine-learned potential, ±1.9 kJ/mol):

Bond dissociation enthalpy

substituent: molecule, product, bond dissociation enthalpy (kJ/mol)
4-fluorophenyl: COCC(CO)c1ccc(F)cc1, COCC(C[O])c1ccc(F)cc1 + [H], 442
vinyl: C=CC(CO)COC, C=CC(C[O])COC + [H], 442
silyl: COCC([SiH3])CO, COCC([SiH3])C[O] + [H], 443
H: COCCCO, COCCC[O] + [H], 443
2-furyl: COCC(CO)c1ccco1, COCC(C[O])c1ccco1 + [H], 444
hydroxymethyl: COCC(CO)CO, COCC(C[O])CO + [H], 445
bromo: COCC(Br)CO, COCC(Br)C[O] + [H], 447
amino: COCC(N)CO, COCC(N)C[O] + [H], 448

amino: CC(=O)c1cc2ccc(N)cc2o1, CC(=O)c1[c]c2ccc(N)cc2o1 + [H], 505
aminomethyl: CC(=O)c1cc2ccc(CN)cc2o1, CC(=O)c1[c]c2ccc(CN)cc2o1 + [H], 506
cyclopropyl: CC(=O)c1cc2ccc(C3CC3)cc2o1, CC(=O)c1[c]c2ccc(C3CC3)cc2o1 + [H], 506
methyl: CC(=O)c1cc2ccc(C)cc2o1, CC(=O)c1[c]c2ccc(C)cc2o1 + [H], 506
vinyl: C=Cc1ccc2cc(C(C)=O)oc2c1, C=Cc1ccc2[c]c(C(C)=O)oc2c1 + [H], 507
acetyl: CC(=O)c1ccc2cc(C(C)=O)oc2c1, CC(=O)c1ccc2[c]c(C(C)=O)oc2c1 + [H], 508
chloro: CC(=O)c1cc2ccc(Cl)cc2o1, CC(=O)c1[c]c2ccc(Cl)cc2o1 + [H], 508
carboxy: CC(=O)c1cc2ccc(C(=O)O)cc2o1, CC(=O)c1[c]c2ccc(C(=O)O)cc2o1 + [H], 508

Loss of carbon dioxide

substituent: molecule, product, reaction enthalpy (kJ/mol)
propynyl: CC#CC(CN)C(=O)O, CC#CCCN + O=C=O, -32
4-cyanophenyl: N#Cc1ccc(C(CN)C(=O)O)cc1, N#Cc1ccc(CCN)cc1 + O=C=O, -28
cyanomethyl: N#CCC(CN)C(=O)O, N#CCCCN + O=C=O, -28
mercapto: NCC(S)C(=O)O, NCCS + O=C=O, -26
H: NCCC(=O)O, CCN + O=C=O, -22
methylthio: CSC(CN)C(=O)O, CSCCN + O=C=O, -21